## Conformers, computed (gas phase, atoms numbered as in the SMILES, hydrogens last, machine-learned potential, ±0.1 kcal/mol)

### CO/C(=N/O)n1nnnc1[N+](=O)[O-]

{"conformer": "1", "shape": "C1-O2-C3-N4 2°; C3-N4-O5-H17 -179°; O2-C3-N6-N7 61°; N9-C10-N11-O12 -148°", "delta_e_kcal_per_mol": 0.00}
{"conformer": "2", "shape": "C1-O2-C3-N4 134°; C3-N4-O5-H17 180°; O2-C3-N6-N7 -52°; N9-C10-N11-O12 -38°", "delta_e_kcal_per_mol": 3.90}

### CO/C(=N/c1cc(Cl)sn1)c1c([N+](=O)[O-])ccnc1OP(C)C

{"conformer": "1", "shape": "C1-O2-C3-N4 -9°; C3-N4-C5-C6 141°; O2-C3-C11-C12 -60°; C11-C12-N13-O14 153°; N18-C19-O20-P21 9°", "delta_e_kcal_per_mol": 0.00}
{"conformer": "2", "shape": "C1-O2-C3-N4 8°; C3-N4-C5-C6 -144°; O2-C3-C11-C12 62°; C11-C12-N13-O14 -154°; N18-C19-O20-P21 19°", "delta_e_kcal_per_mol": 0.56}
{"conformer": "3", "shape": "C1-O2-C3-N4 -5°; C3-N4-C5-C6 135°; O2-C3-C11-C12 -97°; C11-C12-N13-O14 -162°; N18-C19-O20-P21 13°", "delta_e_kcal_per_mol": 1.17}
{"conformer": "4", "shape": "C1-O2-C3-N4 -6°; C3-N4-C5-C6 -51°; O2-C3-C11-C12 -58°; C11-C12-N13-O14 -37°; N18-C19-O20-P21 8°", "delta_e_kcal_per_mol": 1.27}
{"conformer": "5", "shape": "C1-O2-C3-N4 0°; C3-N4-C5-C6 -125°; O2-C3-C11-C12 -103°; C11-C12-N13-O14 -162°; N18-C19-O20-P21 2°", "delta_e_kcal_per_mol": 1.64}

### CO/C(=N\c1cc(Cl)sn1)c1c([N+](=O)[O-])ccnc1OP(C)C

{"conformer": "1", "shape": "C1-O2-C3-N4 174°; C3-N4-C5-C6 -74°; O2-C3-C11-C12 107°; C11-C12-N13-O14 152°; N18-C19-O20-P21 -11°", "delta_e_kcal_per_mol": 0.00}
{"conformer": "2", "shape": "C1-O2-C3-N4 -20°; C3-N4-C5-C6 131°; O2-C3-C11-C12 -61°; C11-C12-N13-O14 149°; N18-C19-O20-P21 -20°", "delta_e_kcal_per_mol": 0.51}
{"conformer": "3", "shape": "C1-O2-C3-N4 -173°; C3-N4-C5-C6 -86°; O2-C3-C11-C12 -107°; C11-C12-N13-O14 -151°; N18-C19-O20-P21 -16°", "delta_e_kcal_per_mol": 1.34}

### CO/C(=N/c1nc(CCO)c(N(C)C)o1)c1ncco1

{"conformer": "1", "shape": "C1-O2-C3-N4 -3°; C3-N4-C5-N6 -73°; N6-C7-C8-C9 155°; C7-C8-C9-O10 70°; C8-C9-O10-H28 -67°", "delta_e_kcal_per_mol": 0.00}
{"conformer": "2", "shape": "C1-O2-C3-N4 -4°; C3-N4-C5-N6 130°; N6-C7-C8-C9 -48°; C7-C8-C9-O10 69°; C8-C9-O10-H28 -50°; hydrogen bond O10-H···N6 2.06 Å", "delta_e_kcal_per_mol": 0.69}
{"conformer": "3", "shape": "C1-O2-C3-N4 -4°; C3-N4-C5-N6 -55°; N6-C7-C8-C9 52°; C7-C8-C9-O10 -69°; C8-C9-O10-H28 45°; hydrogen bond O10-H···N6 1.99 Å", "delta_e_kcal_per_mol": 0.97}
{"conformer": "4", "shape": "C1-O2-C3-N4 3°; C3-N4-C5-N6 54°; N6-C7-C8-C9 -89°; C7-C8-C9-O10 59°; C8-C9-O10-H28 -48°; hydrogen bond O10-H···N17 2.24 Å", "delta_e_kcal_per_mol": 1.60}
{"conformer": "5", "shape": "C1-O2-C3-N4 -4°; C3-N4-C5-N6 -60°; N6-C7-C8-C9 -47°; C7-C8-C9-O10 69°; C8-C9-O10-H28 -50°; hydrogen bond O10-H···N6 2.01 Å", "delta_e_kcal_per_mol": 1.78}